Isomers (calculated, isolated molecules, 298.15 K):

C6H10N2O4 (±0.02 eV):

isomer: enthalpy above the lowest of these (eV)
CC(=O)NCNC(=O)CC(=O)O: 0.000
COC(=O)CNC(=O)CC(N)=O: 0.331
CC(=O)NCOC(=O)NCC=O: 0.851
CC(=O)NCC(=O)OC(=O)CN: 0.877
CC(=O)N[C@H](N[C@H]1CO1)C(=O)O: 1.850
CC(=O)CNC(=O)NOC(C)=O: 2.110
COC/C=N\OC(=O)CC(N)=O: 3.144
NC(=O)[C@H]1CCC[C@@H]([N+](=O)[O-])O1: 3.746
CC(=O)N[C@H]1CO[C@@H]([N+](=O)[O-])C1: 3.943
NC(=O)[C@H]1CCC[C@@H]1O[N+](=O)[O-]: 4.653
O=C(O)[C@H](N[N+](=O)[O-])C1CCC1: 4.962
COC(=O)C/C=C\CN[N+](=O)[O-]: 5.151

C17H28BrN3O2S (±0.015 eV):

C#C[C@H]1CCC[C@H]1NC[C@H]1CCN[C@H]2S[C@H](NO)[C@H](Br)C[C@]12OC: 0.000
C#C[C@H]1CCC[C@@H]1NC[C@H]1CCN[C@H]2S[C@@H](NO)[C@H](Br)C[C@@]12OC: 0.063
C#C[C@H]1CCC[C@H]1NC[C@H]1CCN[C@@H]2S[C@@H](NO)[C@@H](Br)C[C@]12OC: 0.139
C#C[C@H]1CCC[C@H]1NC[C@H]1CCN[C@H]2S[C@@H](NO)[C@@H](Br)C[C@@]12OC: 0.271

C13H26N4O4S2 (±0.014 eV):

CN[C@H]1CS[C@H](C(=O)O)[C@@H](S(=O)(=O)CN(C)[C@H]2CN(C)CN2)C1: 0.000
CN[C@H]1CS[C@H](C(=O)O)[C@H](S(=O)(=O)CN(C)[C@@H]2CN(C)CN2)C1: 0.022
CN[C@H]1CS[C@@H](C(=O)O)[C@H](S(=O)(=O)CN(C)[C@H]2CN(C)CN2)C1: 0.217

C8H14NO2P (±0.01 eV):

CP(C)[C@H]1CC[C@@H](C(N)=O)C1=O: 0.000
CP(C)[C@H]1CC[C@H](C(N)=O)C1=O: 0.032

C12H12ClNO (±0.011 eV):

NC(=O)/C(=C/c1ccc(Cl)cc1)C1CC1: 0.000
NC(=O)/C(=C\c1ccc(Cl)cc1)C1CC1: 0.092

C7H13NO3 (±0.009 eV):

NC(=O)C[C@H](O)[C@H](O)C1CC1: 0.000
NC(=O)C[C@H](O)[C@@H](O)C1CC1: 0.000

C12H14F3N5O3S (±0.015 eV):

CO[C@H]([C@@H]1CCCCS1)[C@](C=O)(OC#N)c1nnn(C(F)(F)F)n1: 0.000
CO[C@H]([C@H]1CCCCS1)[C@](C=O)(OC#N)c1nnn(C(F)(F)F)n1: 0.040
CO[C@H]([C@@H]1CCCCS1)[C@@](C=O)(OC#N)c1nnn(C(F)(F)F)n1: 0.069

C6H12FN (±0.008 eV):

CC(C)(C)/C=N/CF: 0.000
CC(C)(C)/C=N\CF: 0.384